Geometry (calculated, isolated molecules, Å, at the energy minimum)

27
C9H11N5O2
H -0.32 1.36 4.71
N -0.39 0.65 -2.03
H 2.18 0.29 -1.50
H -3.36 1.39 -1.53
H -0.17 -0.99 5.43
N 0.20 1.01 2.74
N 0.97 -2.03 1.24
C 0.04 -0.73 4.40
C 1.09 -1.12 0.23
H 0.84 0.32 -3.68
O 1.43 -1.57 -0.96
H 1.13 -3.02 1.16
H -1.96 2.16 -0.75
H -2.67 2.85 -2.23
C 1.72 -0.58 -1.98
H 2.45 -1.07 -2.62
C 0.54 0.03 1.92
C -1.55 1.08 -2.59
N 0.37 -1.74 3.57
N 0.85 0.12 0.57
C 0.50 -0.20 -2.78
H -0.01 -1.10 -3.12
H -0.16 0.86 -1.07
O -1.85 0.80 -3.74
C -2.43 1.92 -1.71
C -0.05 0.60 3.99
C 0.61 -1.31 2.36

Structure: CC(=O)NCCOc1nc2nccnc2[nH]1

23
C8H13FO
H 0.87 0.18 -2.91
C 2.77 0.35 3.24
H 2.39 1.21 3.79
O 0.10 0.78 0.66
H -3.02 0.61 -2.63
H -0.87 0.03 -3.50
H 0.44 -1.19 0.18
H 2.37 -0.63 1.31
C -0.57 -0.16 -1.41
H 1.44 -0.01 -0.70
C 0.44 -0.21 -0.31
C 2.01 0.13 1.99
C -3.02 -0.35 -2.11
H -2.24 0.40 -0.25
H 3.84 0.49 3.05
C -0.18 0.03 -2.67
H -4.02 -0.51 -1.71
H -2.82 -1.13 -2.84
F 2.67 -0.77 4.08
C 0.91 0.84 1.74
H 0.56 1.60 2.43
C -2.00 -0.37 -0.99
H -2.06 -1.32 -0.45

Structure: C=C(CC)CO/C=C/CF

23
C8H13FO
H 1.11 2.08 -1.16
H 2.69 0.59 -2.08
H 1.50 -0.54 1.64
H -2.52 -0.19 1.13
C 0.89 2.16 0.99
C -2.14 -1.49 -0.51
C 1.50 0.14 -0.40
H 1.64 -1.83 0.44
H -0.31 1.24 -0.54
C -3.06 -0.68 0.33
H -3.86 -1.29 0.75
O -0.24 -1.05 0.81
H -2.55 -2.01 -1.37
C -0.84 -1.62 -0.27
F -3.67 0.30 -0.45
H -0.19 -2.19 -0.92
C 0.75 1.44 -0.35
H 0.37 3.12 0.96
H 2.92 -1.10 -1.35
C 1.17 -0.87 0.66
H 0.46 1.58 1.80
H 1.94 2.35 1.22
C 2.42 -0.14 -1.33

Structure: C=C(CC)CO/C=C\CF

38
C19H18S
H 1.56 3.06 0.39
H -1.04 -4.07 2.74
C -1.15 4.05 2.33
H 0.59 2.16 1.55
H -0.30 3.76 2.95
C 0.41 -3.69 -0.84
H -1.47 5.14 0.50
H 1.89 0.16 -3.39
C 0.85 1.17 -0.31
H -2.67 2.92 -0.27
C -0.70 4.49 0.94
C 0.49 -0.06 0.20
H 0.23 5.06 0.99
C -1.86 2.47 0.30
C -0.46 -5.10 0.94
C 0.61 -1.25 -0.55
C 0.06 -4.96 -0.33
H -0.45 -1.86 1.91
H 1.67 -2.25 -3.66
H 1.06 -4.45 -2.76
H 0.11 -0.09 1.21
C 1.49 0.10 -2.38
C -0.64 -3.97 1.74
C 0.68 2.42 0.50
C -0.30 -2.72 1.27
H 0.20 -5.83 -0.96
C 0.24 -2.55 -0.03
H -0.47 3.50 -0.97
C 1.36 1.24 -1.63
H -1.78 1.42 0.03
H -0.72 -6.08 1.31
S -2.23 2.60 2.08
H -1.70 4.82 2.85
C 0.94 -3.56 -2.16
H 1.65 2.20 -2.04
C 1.12 -1.16 -1.87
C 1.28 -2.34 -2.65
C -0.56 3.24 0.08

Structure: c1ccc2c(c1)ccc1ccc(C[C@@H]3CCSC3)cc12

26
C14H11Cl
H -0.84 1.03 -0.93
H 1.01 2.61 3.64
H -4.20 -1.61 -0.86
H 2.80 2.37 -0.25
H 2.90 0.04 -1.31
H -0.32 -3.11 -1.87
Cl -0.32 0.11 3.77
C 1.89 -0.05 -0.93
C -1.25 0.04 -1.04
H -2.73 -3.49 -1.50
C -0.96 -2.29 -1.57
C -2.32 -2.50 -1.37
H 0.41 -0.87 1.22
H 1.44 -1.34 -2.49
C 1.19 2.08 2.71
C 1.62 0.68 0.32
H 2.41 3.61 1.84
C 2.19 1.93 0.52
C -2.61 -0.17 -0.85
H -3.25 0.66 -0.58
C -0.41 -1.02 -1.40
C -3.15 -1.45 -1.01
C 0.85 0.11 1.34
C 0.64 0.82 2.51
C 1.97 2.63 1.70
C 1.03 -0.81 -1.63

Structure: Clc1cccc(/C=C\c2ccccc2)c1

34
C13H19NO
H -0.02 3.69 -0.61
H -0.57 -3.27 1.48
H -1.13 -0.87 1.65
O -2.07 2.66 -0.42
H 1.33 2.70 -1.20
H 0.06 -5.03 -1.18
C -2.59 0.49 -1.24
H 0.48 3.15 2.42
H 1.50 0.38 1.70
C -0.18 -0.35 -0.19
H -2.09 0.04 -2.10
H 2.37 1.91 1.53
H 1.55 3.76 0.20
C -1.71 1.50 -0.54
C 0.44 1.97 0.63
H -1.11 3.07 1.66
H 1.41 -2.53 -2.24
H 2.23 0.82 0.15
C 0.46 -3.08 -0.40
C -0.22 2.50 1.90
H 0.84 -0.13 -2.06
H 0.73 -5.04 0.44
H -3.48 1.01 -1.57
C 0.84 3.10 -0.31
H -2.87 -0.33 -0.57
C -0.26 -2.59 0.70
C -0.58 -1.24 0.80
C 1.71 1.21 1.02
C 0.53 -0.82 -1.29
H -0.48 1.68 2.56
H 1.76 -4.69 -0.95
C 0.85 -2.17 -1.38
N -0.50 1.04 -0.08
C 0.77 -4.54 -0.53

Structure: CC(=O)N(c1ccc(C)cc1)C(C)(C)C